**Effects of one substituent, calculated (isolated molecules, 298.15 K, machine-learned potential, ±0.6 kcal/mol)**

Bond dissociation enthalpy

substituent: molecule; product; bond dissociation enthalpy (kcal/mol)
H: O=S(=O)(NCC1CC1)c1ccccc1; O=S(=O)(NCC1CC1)c1[c]cccc1 + [H]; 114.3
acetyl: CC(=O)c1cccc(S(=O)(=O)NCC2CC2)c1; CC(=O)c1cc[c]c(S(=O)(=O)NCC2CC2)c1 + [H]; 114.3
carbamoyl: NC(=O)c1cccc(S(=O)(=O)NCC2CC2)c1; NC(=O)c1cc[c]c(S(=O)(=O)NCC2CC2)c1 + [H]; 114.5
methoxycarbonyl: COC(=O)c1cccc(S(=O)(=O)NCC2CC2)c1; COC(=O)c1cc[c]c(S(=O)(=O)NCC2CC2)c1 + [H]; 114.5
aminomethyl: NCc1cccc(S(=O)(=O)NCC2CC2)c1; NCc1cc[c]c(S(=O)(=O)NCC2CC2)c1 + [H]; 114.5
methyl: Cc1cccc(S(=O)(=O)NCC2CC2)c1; Cc1cc[c]c(S(=O)(=O)NCC2CC2)c1 + [H]; 114.5
isopropyl: CC(C)c1cccc(S(=O)(=O)NCC2CC2)c1; CC(C)c1cc[c]c(S(=O)(=O)NCC2CC2)c1 + [H]; 114.6
vinyl: C=Cc1cccc(S(=O)(=O)NCC2CC2)c1; C=Cc1cc[c]c(S(=O)(=O)NCC2CC2)c1 + [H]; 114.6
trifluoromethyl: O=S(=O)(NCC1CC1)c1cccc(C(F)(F)F)c1; O=S(=O)(NCC1CC1)c1[c]ccc(C(F)(F)F)c1 + [H]; 114.7
ethynyl: C#Cc1cccc(S(=O)(=O)NCC2CC2)c1; C#Cc1cc[c]c(S(=O)(=O)NCC2CC2)c1 + [H]; 114.7
mercapto: O=S(=O)(NCC1CC1)c1cccc(S)c1; O=S(=O)(NCC1CC1)c1[c]ccc(S)c1 + [H]; 114.9
methylthio: CSc1cccc(S(=O)(=O)NCC2CC2)c1; CSc1cc[c]c(S(=O)(=O)NCC2CC2)c1 + [H]; 114.9
methylsulfonyl: CS(=O)(=O)c1cccc(S(=O)(=O)NCC2CC2)c1; CS(=O)(=O)c1cc[c]c(S(=O)(=O)NCC2CC2)c1 + [H]; 114.9
bromo: O=S(=O)(NCC1CC1)c1cccc(Br)c1; O=S(=O)(NCC1CC1)c1[c]ccc(Br)c1 + [H]; 115.0
chloro: O=S(=O)(NCC1CC1)c1cccc(Cl)c1; O=S(=O)(NCC1CC1)c1[c]ccc(Cl)c1 + [H]; 115.0
nitro: O=[N+]([O-])c1cccc(S(=O)(=O)NCC2CC2)c1; O=[N+]([O-])c1cc[c]c(S(=O)(=O)NCC2CC2)c1 + [H]; 115.0
methoxy: COc1cccc(S(=O)(=O)NCC2CC2)c1; COc1cc[c]c(S(=O)(=O)NCC2CC2)c1 + [H]; 115.2
amino: Nc1cccc(S(=O)(=O)NCC2CC2)c1; Nc1cc[c]c(S(=O)(=O)NCC2CC2)c1 + [H]; 115.3
acetoxy: CC(=O)Oc1cccc(S(=O)(=O)NCC2CC2)c1; CC(=O)Oc1cc[c]c(S(=O)(=O)NCC2CC2)c1 + [H]; 115.4
dimethylamino: CN(C)c1cccc(S(=O)(=O)NCC2CC2)c1; CN(C)c1cc[c]c(S(=O)(=O)NCC2CC2)c1 + [H]; 115.4

isopropenyl: C=C(C)CN(C=O)Cc1ccco1; C=C(C)CN([C]=O)Cc1ccco1 + [H]; 94.1
vinyl: C=CCN(C=O)Cc1ccco1; C=CCN([C]=O)Cc1ccco1 + [H]; 94.1
H: CN(C=O)Cc1ccco1; CN([C]=O)Cc1ccco1 + [H]; 94.5
propargyl: C#CCCN(C=O)Cc1ccco1; C#CCCN([C]=O)Cc1ccco1 + [H]; 94.7
isopropyl: CC(C)CN(C=O)Cc1ccco1; CC(C)CN([C]=O)Cc1ccco1 + [H]; 94.7
hydroxy: O=CN(CO)Cc1ccco1; O=[C]N(CO)Cc1ccco1 + [H]; 95.0

Loss of hydrogen chloride

substituent: molecule; product; reaction enthalpy (kcal/mol)
2-furyl: CC(=O)CCC(Cl)c1ccco1; CC(=O)CC=Cc1ccco1 + Cl; 12.3
4-cyanophenyl: CC(=O)CCC(Cl)c1ccc(C#N)cc1; CC(=O)CC=Cc1ccc(C#N)cc1 + Cl; 13.7
4-pyridyl: CC(=O)CCC(Cl)c1ccncc1; CC(=O)CC=Cc1ccncc1 + Cl; 13.7
4-fluorophenyl: CC(=O)CCC(Cl)c1ccc(F)cc1; CC(=O)CC=Cc1ccc(F)cc1 + Cl; 14.1
trifluoromethyl: CC(=O)CCC(Cl)C(F)(F)F; CC(=O)CC=CC(F)(F)F + Cl; 15.1
H: CC(=O)CCCCl; C=CCC(C)=O + Cl; 16.9